**Conformers (computed, isolated molecules, atoms numbered as in the SMILES, hydrogens last, from a machine-learned potential, ±0.1 kcal/mol)**

**C=C/C=C(/OC)C(=O)[Si](C)(C)C**

conformer: shape | ΔE (kcal/mol)
1: C1-C2-C3-C4 180°; C3-C4-O5-C6 0°; C3-C4-C7-O8 -8°; C4-C7-Si9-C10 67° | 0.00
2: C1-C2-C3-C4 180°; C3-C4-O5-C6 95°; C3-C4-C7-O8 -27°; C4-C7-Si9-C10 -169° | 3.77

**C=C/C=C(\OC)C(=O)[Si](C)(C)C**

1: C1-C2-C3-C4 179°; C3-C4-O5-C6 141°; C3-C4-C7-O8 167°; C4-C7-Si9-C10 -170° | 0.00
2: C1-C2-C3-C4 177°; C3-C4-O5-C6 -81°; C3-C4-C7-O8 13°; C4-C7-Si9-C10 175° | 0.58
3: C1-C2-C3-C4 -179°; C3-C4-O5-C6 -4°; C3-C4-C7-O8 -1°; C4-C7-Si9-C10 63° | 0.75
4: C1-C2-C3-C4 -179°; C3-C4-O5-C6 105°; C3-C4-C7-O8 -16°; C4-C7-Si9-C10 -126° | 1.48

**C=C/C=C(\OC)C(=O)c1ccc(C)cc1**

1: C1-C2-C3-C4 178°; C3-C4-O5-C6 149°; C3-C4-C7-O8 145°; C4-C7-C9-C10 151° | 0.00
2: C1-C2-C3-C4 -179°; C3-C4-O5-C6 -121°; C3-C4-C7-O8 30°; C4-C7-C9-C10 -160° | 0.35
3: C1-C2-C3-C4 179°; C3-C4-O5-C6 122°; C3-C4-C7-O8 -31°; C4-C7-C9-C10 -24° | 0.36
4: C1-C2-C3-C4 -178°; C3-C4-O5-C6 98°; C3-C4-C7-O8 -157°; C4-C7-C9-C10 -144° | 1.30

**C=C/C=C(\Oc1ccccc1)C(=O)C(F)(F)F**

1: C1-C2-C3-C4 -179°; C3-C4-O5-C6 -119°; C4-O5-C6-C7 26°; C3-C4-C12-O13 -173°; C4-C12-C14-F15 -63° | 0.00
2: C1-C2-C3-C4 179°; C3-C4-O5-C6 -84°; C4-O5-C6-C7 -177°; C3-C4-C12-O13 5°; C4-C12-C14-F15 -60° | 0.58

**C=C/C=C(\Oc1ccccc1)C(=O)C(N)=O**

1: C1-C2-C3-C4 179°; C3-C4-O5-C6 120°; C4-O5-C6-C7 158°; C3-C4-C12-O13 169°; C4-C12-C14-N15 171° | 0.00
2: C1-C2-C3-C4 178°; C3-C4-O5-C6 136°; C4-O5-C6-C7 149°; C3-C4-C12-O13 -28°; C4-C12-C14-N15 161° | 2.08

**C=C/C=C(\Oc1ccccc1)C(=O)C=C**

1: C1-C2-C3-C4 -180°; C3-C4-O5-C6 -118°; C4-O5-C6-C7 -162°; C3-C4-C12-O13 16°; C4-C12-C14-C15 -176° | 0.00
2: C1-C2-C3-C4 179°; C3-C4-O5-C6 125°; C4-O5-C6-C7 -21°; C3-C4-C12-O13 -29°; C4-C12-C14-C15 -21° | 1.21
3: C1-C2-C3-C4 178°; C3-C4-O5-C6 127°; C4-O5-C6-C7 153°; C3-C4-C12-O13 164°; C4-C12-C14-C15 174° | 1.49